Effects of one substituent, computed (gas phase, 298.15 K, ±0.5 kcal/mol)

**Bond dissociation enthalpy**

substituent,molecule,product,bond dissociation enthalpy (kcal/mol)
methylthio,CSc1cncc(N(C)C)c1,CSc1[c]c(N(C)C)cnc1 + [H],109.8
isopropyl,CC(C)c1cncc(N(C)C)c1,CC(C)c1[c]c(N(C)C)cnc1 + [H],110.2
ethyl,CCc1cncc(N(C)C)c1,CCc1[c]c(N(C)C)cnc1 + [H],110.6
phenyl,CN(C)c1cncc(-c2ccccc2)c1,CN(C)c1[c]c(-c2ccccc2)cnc1 + [H],110.9
acetoxy,CC(=O)Oc1cncc(N(C)C)c1,CC(=O)Oc1[c]c(N(C)C)cnc1 + [H],111.2
hydroxymethyl,CN(C)c1cncc(CO)c1,CN(C)c1[c]c(CO)cnc1 + [H],111.6
bromo,CN(C)c1cncc(Br)c1,CN(C)c1[c]c(Br)cnc1 + [H],112.3
methoxycarbonyl,COC(=O)c1cncc(N(C)C)c1,COC(=O)c1[c]c(N(C)C)cnc1 + [H],112.5

substituent,molecule,product,bond dissociation enthalpy (kcal/mol)
vinyl,C=CC1CN(CN)CCO1,C=C[C]1CN(CN)CCO1 + [H],83.4
ethynyl,C#CC1CN(CN)CCO1,C#C[C]1CN(CN)CCO1 + [H],86.4
acetamido,CC(=O)NC1CN(CN)CCO1,CC(=O)N[C]1CN(CN)CCO1 + [H],94.6
cyclopropyl,NCN1CCOC(C2CC2)C1,NCN1CCO[C](C2CC2)C1 + [H],94.7
hydroxy,NCN1CCOC(O)C1,NCN1CCO[C](O)C1 + [H],95.7
ethyl,CCC1CN(CN)CCO1,CC[C]1CN(CN)CCO1 + [H],96.1
isopropyl,CC(C)C1CN(CN)CCO1,CC(C)[C]1CN(CN)CCO1 + [H],96.2
trifluoromethyl,NCN1CCOC(C(F)(F)F)C1,NCN1CCO[C](C(F)(F)F)C1 + [H],96.5

**Proton affinity**

substituent,molecule,product,proton affinity (kcal/mol)
nitro,NC(CC(=O)O)C[N+](=O)[O-],[NH3+]C(CC(=O)O)C[N+](=O)[O-],218.4
trifluoromethyl,NC(CC(=O)O)CC(F)(F)F,[NH3+]C(CC(=O)O)CC(F)(F)F,219.0
chloro,NC(CCl)CC(=O)O,[NH3+]C(CCl)CC(=O)O,221.5
hydroxy,NC(CO)CC(=O)O,[NH3+]C(CO)CC(=O)O,226.4
phenyl,NC(CC(=O)O)Cc1ccccc1,[NH3+]C(CC(=O)O)Cc1ccccc1,228.6
acetoxy,CC(=O)OCC(N)CC(=O)O,CC(=O)OCC([NH3+])CC(=O)O,229.6
amino,NCC(N)CC(=O)O,NCC([NH3+])CC(=O)O,230.4
methoxycarbonyl,COC(=O)CC(N)CC(=O)O,COC(=O)CC([NH3+])CC(=O)O,230.6